Conformers, computed (gas phase, atoms numbered as in the SMILES, hydrogens last, machine-learned potential, ±0.1 kcal/mol)

F[C@@H]1CCC[C@]2(S)CCC[C@@]2(SCc2c[nH]cn2)C1:

conformer: shape | ΔE (kcal/mol)
- 1: C5-C6-S7-H27 -155°; C10-C11-S12-C13 44°; C11-S12-C13-C14 61°; S12-C13-C14-C15 69° | 0.00
- 2: C5-C6-S7-H27 -59°; C10-C11-S12-C13 68°; C11-S12-C13-C14 83°; S12-C13-C14-C15 45° | 0.94
- 3: C5-C6-S7-H27 -154°; C10-C11-S12-C13 52°; C11-S12-C13-C14 164°; S12-C13-C14-C15 -88° | 1.56
- 4: C5-C6-S7-H27 -154°; C10-C11-S12-C13 67°; C11-S12-C13-C14 -145°; S12-C13-C14-C15 21° | 2.16

F[C@@H]1CCC[C@H]2C[C@@H]3CCCC[C@@H]3CC[C@@H]2C1:

- 1: C7 on C8 axial; C14 on C13 equatorial | 0.00
- 2: differs in other angles | 4.88
- 3: differs in other angles | 6.14
- 4: differs in other angles | 6.93

F[C@@H]1CCC[C@@H]2CCCC[C@H]21:

- 1: F1 on C2 equatorial; C7 on C6 equatorial; C10 on C11 equatorial; C5 on C6 equatorial; C2 on C11 equatorial | 0.00
- 2: differs in other angles | 6.02

F[C@@H]1CCC[C@H]2CCCC[C@@H]21:

- 1: F1 on C2 axial; C7 on C6 equatorial; C10 on C11 equatorial; C5 on C6 equatorial; C2 on C11 equatorial | 0.00
- 2: differs in other angles | 6.24

F[C@@H]1CCC[C@H]2CCCC[C@H]21:

- 1: F1 on C2 axial; C7 on C6 equatorial; C10 on C11 axial; C5 on C6 axial; C2 on C11 equatorial | 0.00
- 2: differs in other angles | 5.62

F[C@@H]1CCC[C@@H]2CCCC[C@@H]2CC1:

- 1: C5 on C6 equatorial; C12 on C11 axial | 0.00
- 2: C5 on C6 axial; C12 on C11 equatorial | 1.00
- 3: differs in other angles | 6.56